**Calculated reaction thermochemistry (gas phase, 298.15 K, from a machine-learned potential, ±3 kJ/mol)**

reaction: heat of reaction (kJ/mol)
O=[N+]([O-])PCCc1ccccc1 + methane (C) ⇌ CCP[N+](=O)[O-] + toluene (Cc1ccccc1): 16